## Electron affinities of radicals (calculated, isolated molecules, 298.15 K, from a machine-learned potential, ±0.02 eV)

| radical | anion | electron affinity (eV) |
| --- | --- | --- |
| COC(=O)[C](O)SC | COC(=O)[C-](O)SC | 1.545 |
| CO[C](O)C(=O)OCF | CO[C-](O)C(=O)OCF | 1.374 |
| COC([O])C(=O)OCF | COC([O-])C(=O)OCF | 3.035 |
| CO[C](O)C(=O)OCN | CO[C-](O)C(=O)OCN | 1.061 |
| COC([O])C(=O)OCN | COC([O-])C(=O)OCN | 2.840 |